# Geometry (computed, isolated molecules, Å, at the energy minimum)

## O=C(CCF)SCc1ccncc1, C9H10FNOS

23
C9H10FNOS
O -1.121 -0.209 -1.734
C -1.208 -1.134 -0.964
C -1.217 -2.580 -1.416
C -0.208 -2.814 -2.514
F 1.069 -2.685 -1.991
S -1.383 -0.952 0.785
C -1.374 0.858 0.911
C 0.001 1.406 1.149
C 0.875 1.649 0.093
C 2.143 2.141 0.374
N 2.589 2.402 1.606
C 1.743 2.166 2.611
C 0.455 1.674 2.436
H -1.031 -3.249 -0.576
H -2.218 -2.789 -1.800
H -0.301 -3.819 -2.920
H -0.321 -2.077 -3.306
H -2.042 1.102 1.734
H -1.794 1.229 -0.022
H 0.574 1.453 -0.926
H 2.837 2.340 -0.432
H 2.112 2.381 3.605
H -0.181 1.508 3.296

Rotational constants (GHz): 1.235, 0.389, 0.335

## O=C(CCO)SCBr, C4H7BrO2S

15
C4H7BrO2S
O 1.066 0.321 0.283
C 0.008 0.091 -0.253
C -1.258 -0.252 0.491
C -1.135 0.045 1.977
O -0.188 -0.786 2.610
S -0.194 0.121 -2.022
C 1.502 0.407 -2.484
Br 2.563 -1.215 -2.599
H -1.450 -1.317 0.339
H -2.091 0.295 0.045
H -2.090 -0.149 2.461
H -0.892 1.101 2.123
H 0.668 -0.562 2.232
H 1.976 1.035 -1.738
H 1.515 0.864 -3.467

Rotational constants (GHz): 2.417, 0.497, 0.440

## O=C(CCO)SCc1ccc(F)cc1, C10H11FO2S

25
C10H11FO2S
O 1.310 1.527 -1.707
C 0.103 1.472 -1.605
C -0.844 2.252 -2.486
C -0.120 3.328 -3.278
O 0.791 2.782 -4.208
S -0.700 0.448 -0.410
C 0.766 -0.328 0.331
C 0.322 -1.282 1.400
C 0.144 -0.844 2.711
C -0.282 -1.717 3.704
C -0.532 -3.033 3.361
F -0.940 -3.884 4.314
C -0.372 -3.503 2.070
C 0.056 -2.615 1.091
H -1.632 2.683 -1.865
H -1.319 1.545 -3.170
H 0.385 4.014 -2.592
H -0.844 3.902 -3.853
H 1.464 2.333 -3.688
H 1.396 0.463 0.730
H 1.311 -0.835 -0.461
H 0.343 0.190 2.961
H -0.418 -1.394 4.725
H -0.576 -4.540 1.848
H 0.188 -2.964 0.076

Rotational constants (GHz): 2.648, 0.194, 0.192